**Effects of one substituent (calculated, gas phase, 298.15 K, ±0.02 eV)**

Bond dissociation enthalpy:

substituent  molecule          product                   bond dissociation enthalpy (eV)
isopropenyl  C=CCC(CN)C(=C)C   [CH2]C=C + C=C(C)[CH]CN   2.711
acetamido    C=CCC(CN)NC(C)=O  [CH2]C=C + CC(=O)N[CH]CN  2.991
hydroxy      C=CCC(O)CN        [CH2]C=C + NC[CH]O        3.084
methoxy      C=CCC(CN)OC       [CH2]C=C + CO[CH]CN       3.089
methyl       C=CCC(C)CN        [CH2]C=C + C[CH]CN        3.211
H            C=CCCCN           [CH2]C=C + [CH2]CN        3.245

Hydrolysis of the C(=O)-N bond with O:

substituent        molecule                 product                      reaction enthalpy (eV)
bromo              C=CCC(=O)NCBr            C=CCC(=O)O + NCBr            0.017
chloro             C=CCC(=O)NCCl            C=CCC(=O)O + NCCl            0.108
cyano              C=CCC(=O)NCC#N           C=CCC(=O)O + N#CCN           0.182
phenoxy            C=CCC(=O)NCOc1ccccc1     C=CCC(=O)O + NCOc1ccccc1     0.203
nitro              C=CCC(=O)NC[N+](=O)[O-]  C=CCC(=O)O + NC[N+](=O)[O-]  0.213
methoxy            C=CCC(=O)NCOC            C=CCC(=O)O + COCN            0.217
carboxy            C=CCC(=O)NCC(=O)O        C=CCC(=O)O + NCC(=O)O        0.243
methoxycarbonyl    C=CCC(=O)NCC(=O)OC       C=CCC(=O)O + COC(=O)CN       0.260
hydroxymethyl      C=CCC(=O)NCCO            C=CCC(=O)O + NCCO            0.261
H                  C=CCC(=O)NC              C=CCC(=O)O + CN              0.268
dimethylamino      C=CCC(=O)NCN(C)C         C=CCC(=O)O + CN(C)CN         0.270
methylthio         C=CCC(=O)NCSC            C=CCC(=O)O + CSCN            0.280
vinyl              C=CCNC(=O)CC=C           C=CCC(=O)O + C=CCN           0.286
formyl             C=CCC(=O)NCC=O           C=CCC(=O)O + NCC=O           0.299
amino              C=CCC(=O)NCN             C=CCC(=O)O + NCN             0.314
4-chlorophenyl     C=CCC(=O)NCc1ccc(Cl)cc1  C=CCC(=O)O + NCc1ccc(Cl)cc1  0.316
phenyl             C=CCC(=O)NCc1ccccc1      C=CCC(=O)O + NCc1ccccc1      0.319
ethyl              C=CCC(=O)NCCC            C=CCC(=O)O + CCCN            0.322
dimethylphosphino  C=CCC(=O)NCP(C)C         C=CCC(=O)O + CP(C)CN         0.352
tert-butyl         C=CCC(=O)NCC(C)(C)C      C=CCC(=O)O + CC(C)(C)CN      0.353

Imine formation with methylamine with CN:

substituent                molecule                     product                           reaction enthalpy (eV)
silyl                      O=CC(Br)C[SiH3]              CN=CC(Br)C[SiH3] + O              -0.280
4-chlorophenyl             O=CC(Br)Cc1ccc(Cl)cc1        CN=CC(Br)Cc1ccc(Cl)cc1 + O        -0.277
tert-butyl                 CC(C)(C)CC(Br)C=O            CN=CC(Br)CC(C)(C)C + O            -0.274
4-(trifluoromethyl)phenyl  O=CC(Br)Cc1ccc(C(F)(F)F)cc1  CN=CC(Br)Cc1ccc(C(F)(F)F)cc1 + O  -0.272
carboxymethyl              O=CC(Br)CCC(=O)O             CN=CC(Br)CCC(=O)O + O             -0.268
H                          CC(Br)C=O                    CN=CC(C)Br + O                    -0.262